Distorted molecules: calculated positions (Å), displacements from the relaxed shape (Å), forces (eV/Å, ±0.009) and work on the way back, half of force times distance (eV); atoms in the order of the SMILES, hydrogens last

# CCC/C(=N/O)c1ccccc1

atom x y z dx dy dz Fx Fy Fz work
C1 -1.051 0.322 2.641 -0.016 0.000 0.021 0.846 1.163 -0.161 0.008
C2 -1.836 0.220 1.337 0.015 0.030 -0.006 -0.637 1.396 0.836 -0.014
C3 -1.538 1.349 0.345 -0.009 0.060 0.017 0.378 -3.014 -2.802 0.116
C4 -0.119 1.276 -0.168 -0.030 0.005 -0.068 2.129 2.093 1.571 0.080
N5 0.638 2.324 0.109 0.060 -0.014 -0.036 -5.129 -0.116 1.138 0.174
O6 1.856 2.303 -0.311 -0.056 0.048 -0.021 4.545 0.266 -1.336 0.107
C7 0.447 0.061 -0.750 0.000 0.019 -0.015 -0.224 -0.860 -0.427 0.005
C8 1.628 -0.579 -0.261 0.024 -0.003 -0.004 -0.721 1.333 0.324 0.011
C9 2.075 -1.742 -0.841 0.024 0.020 -0.014 -1.756 0.614 -0.807 0.009
C10 1.383 -2.341 -1.908 0.025 -0.005 -0.021 -0.821 1.363 0.007 0.014
C11 0.240 -1.758 -2.417 0.031 -0.035 -0.044 -1.257 2.587 1.924 0.107
C12 -0.273 -0.517 -1.773 -0.023 0.030 0.019 1.070 -2.413 -1.875 0.066
H13 0.051 0.246 2.431 0.018 0.003 0.016 -0.963 -0.040 0.332 0.006
H14 -1.352 -0.441 3.352 -0.057 0.016 0.017 0.088 -0.083 -0.010 0.003
H15 -1.217 1.325 3.112 -0.010 0.037 0.019 0.150 -0.794 -0.297 0.018
H16 -2.905 0.294 1.568 0.010 0.059 -0.007 0.098 -0.269 -0.044 0.007
H17 -1.638 -0.720 0.904 0.032 0.065 0.017 0.069 -1.152 -0.713 0.042
H18 -2.163 1.187 -0.614 0.001 0.020 -0.062 0.436 0.396 1.602 0.045
H19 -1.711 2.282 0.747 0.027 0.011 -0.004 -0.417 2.046 0.770 -0.004
H20 2.288 3.171 -0.110 0.053 0.034 -0.020 -1.080 -1.162 -0.087 0.048
H21 2.105 -0.037 0.575 -0.044 0.088 0.017 0.071 -0.806 -0.557 0.042
H22 2.897 -2.256 -0.508 -0.045 -0.019 -0.066 1.996 -0.822 0.985 0.070
H23 1.755 -3.206 -2.369 0.045 0.052 -0.038 0.509 -1.139 -0.355 0.011
H24 -0.402 -2.167 -3.172 -0.069 -0.005 0.028 0.247 -0.358 -0.405 0.013
H25 -1.163 -0.046 -2.209 -0.014 0.034 -0.040 0.372 -0.232 0.388 0.014

Sum of the work: 1.001 eV. Energy above the relaxed shape: 0.985 eV

# C#CC/C=C/N[C@H](C=C)CCO

atom x y z dx dy dz Fx Fy Fz work
C1 -3.983 -0.399 -2.527 0.002 0.049 0.006 -2.383 -3.787 -3.098 0.104
C2 -3.457 0.381 -1.825 0.007 -0.002 0.006 1.793 2.605 2.295 -0.011
C3 -2.813 1.387 -0.959 0.012 0.004 0.020 -0.084 0.081 -0.961 0.010
C4 -1.485 1.005 -0.400 0.008 0.043 0.015 -1.449 -4.380 -2.312 0.117
C5 -0.956 -0.228 -0.605 -0.006 0.013 0.008 0.151 1.290 0.442 -0.010
N6 0.242 -0.710 -0.067 0.012 0.022 -0.021 -1.561 1.088 1.053 0.008
C7 1.138 0.157 0.648 -0.010 -0.003 0.003 0.295 0.713 0.211 0.002
C8 1.892 1.135 -0.242 0.008 0.005 0.004 -0.088 0.130 0.607 -0.001
C9 1.816 1.175 -1.564 -0.030 0.028 0.011 1.004 0.608 -0.308 0.008
C10 2.112 -0.670 1.476 -0.037 -0.003 0.019 1.951 -0.153 -1.663 0.052
C11 1.519 -1.455 2.574 0.001 -0.005 -0.024 0.414 -0.435 1.797 0.020
O12 0.690 -2.517 2.175 -0.002 -0.006 0.013 -0.893 0.731 -1.142 0.009
H13 -4.477 -1.181 -3.157 -0.022 -0.012 -0.005 0.843 1.412 1.057 0.020
H14 -3.506 1.636 -0.178 0.003 0.005 -0.014 -0.361 0.167 0.499 0.004
H15 -2.681 2.301 -1.552 0.019 0.000 0.005 -0.139 -0.064 0.049 0.001
H16 -1.003 1.682 0.138 -0.023 -0.032 -0.033 1.988 2.901 2.248 0.106
H17 -1.452 -0.948 -1.223 0.017 0.019 0.001 -0.311 -0.200 -0.190 0.005
H18 0.653 -1.384 -0.632 -0.055 0.005 0.012 1.066 -1.237 -0.973 0.038
H19 0.556 0.753 1.384 0.007 0.017 0.026 -0.010 -0.282 -0.446 0.008
H20 2.519 1.863 0.281 0.012 0.016 0.003 -0.147 -0.267 -0.117 0.003
H21 2.432 1.862 -2.151 0.002 0.002 -0.012 -0.268 -0.099 0.346 0.002
H22 1.230 0.505 -2.137 0.009 0.040 -0.002 -0.617 -0.561 -0.289 0.014
H23 2.676 -1.354 0.780 0.000 -0.002 -0.006 -0.477 0.509 0.484 0.002
H24 2.890 -0.001 1.886 -0.007 -0.013 0.015 -0.397 -0.162 -0.075 -0.002
H25 2.316 -1.906 3.217 0.018 -0.005 0.009 -0.552 0.376 -0.567 0.008
H26 0.994 -0.726 3.204 0.038 0.035 -0.035 -0.285 -0.221 0.237 0.013
H27 0.127 -2.106 1.467 0.007 0.035 -0.011 0.515 -0.763 0.816 0.016

Sum of the work: 0.550 eV. Energy above the relaxed shape: 0.532 eV

# CCC/C=C\CF

atom x y z dx dy dz Fx Fy Fz work
C1 0.869 -0.777 1.600 -0.027 -0.073 0.008 -2.286 -2.185 0.557 -0.113
C2 -0.008 0.400 1.926 -0.041 -0.141 0.193 -1.763 2.675 -3.296 0.471
C3 -0.241 1.332 0.259 0.078 0.162 -0.122 -33.139 -9.974 14.192 2.966
C4 -1.153 0.210 -0.370 0.080 -0.095 0.061 -1.887 5.471 0.715 0.314
C5 -0.905 -0.339 -1.543 0.021 0.086 -0.036 -5.459 -2.759 1.168 0.197
C6 0.344 -0.463 -2.052 -0.076 0.074 0.079 7.527 -0.610 -0.918 0.345
F7 0.482 -0.116 -3.327 0.130 0.041 0.144 -1.220 1.123 -4.991 0.416
H8 1.785 -0.441 1.096 -0.050 0.026 0.005 -0.448 -0.144 0.025 -0.009
H9 1.171 -1.211 2.636 0.034 -0.081 0.071 -0.485 -0.095 -2.078 0.078
H10 0.181 -1.517 0.843 -0.208 -0.048 -0.163 2.383 1.524 2.347 0.476
H11 -0.996 0.583 2.481 -0.107 0.287 0.215 1.122 -1.791 -1.051 0.430
H12 0.521 1.186 2.296 -0.035 -0.097 -0.042 2.130 1.897 1.581 0.162
H13 -0.965 2.226 0.592 -0.147 0.100 0.038 1.922 -1.910 -0.970 0.255
H14 0.451 1.519 0.017 -0.149 0.129 0.180 29.450 7.667 -10.715 2.664
H15 -2.274 0.447 -0.039 -0.017 0.191 0.036 2.509 -1.449 -0.451 0.168
H16 -1.670 -1.098 -1.962 0.035 -0.091 0.023 1.021 1.499 0.476 0.045
H17 0.734 -1.506 -2.162 -0.038 0.063 -0.046 -0.275 0.346 1.477 0.018
H18 1.177 0.259 -1.762 0.017 0.163 -0.115 -1.102 -1.284 1.934 0.225

Sum of the work: 9.106 eV. Energy above the relaxed shape: 8.137 eV